Reaction enthalpies from bond strengths, computed (gas phase, 298.15 K, bond dissociation enthalpies in kcal/mol, ±0.6 kcal/mol)

O=C(OCC(F)(F)F)C(O)Br + CCl (chloromethane) → C (methane) + O=C(OCC(F)(F)F)C(O)(Cl)Br; broken H-C in O=C(OCC(F)(F)F)C(O)Br 89.9, C-Cl in CCl (chloromethane) 83.6; formed H-C in C (methane) 104.7, C-Cl in O=C(OCC(F)(F)F)C(O)(Cl)Br 68.0; ΔH 173.5 - 172.7 = 0.8 kcal/mol